**Enthalpies of homolysis (calculated, gas phase, 298.15 K, from a machine-learned potential, ±0.018 eV)**

NC1CN1

bond: radicals formed | enthalpy of homolysis (eV)
C-H: NC1[CH]N1 + hydrogen atom, [H] | 4.489
C-H: N[C]1CN1 + hydrogen atom, [H] | 4.316
N-H: [NH]C1CN1 + hydrogen atom, [H] | 4.158
N-H: NC1C[N]1 + hydrogen atom, [H] | 4.135
C-N: amino radical, [NH2] + [CH]1CN1 | 4.127

O=C(O)C1CN1

O-H: [O]C(=O)C1CN1 + hydrogen atom, [H] | 4.811
C-O: O=[C]C1CN1 + hydroxyl radical, [OH] | 4.781
C-H: O=C(O)C1[CH]N1 + hydrogen atom, [H] | 4.563
C-H: O=C(O)[C]1CN1 + hydrogen atom, [H] | 4.524
C-C: O=[C]O + [CH]1CN1 | 4.359
N-H: O=C(O)C1C[N]1 + hydrogen atom, [H] | 4.214

O=CC1CN1

C-H: O=CC1[CH]N1 + hydrogen atom, [H] | 4.548
C-H: O=C[C]1CN1 + hydrogen atom, [H] | 4.329
N-H: O=CC1C[N]1 + hydrogen atom, [H] | 4.187
C-C: formyl radical, [CH]=O + [CH]1CN1 | 3.975
C-H: O=[C]C1CN1 + hydrogen atom, [H] | 3.929

O=[N+]([O-])C1CN1

C-H: O=[N+]([O-])[C]1CN1 + hydrogen atom, [H] | 4.690
C-H: O=[N+]([O-])C1[CH]N1 + hydrogen atom, [H] | 4.570
N-H: O=[N+]([O-])C1C[N]1 + hydrogen atom, [H] | 4.293
C-N: O=[N+][O-] + [CH]1CN1 | 2.969

SC1CN1

C-H: SC1[CH]N1 + hydrogen atom, [H] | 4.535
C-H: S[C]1CN1 + hydrogen atom, [H] | 4.365
N-H: SC1C[N]1 + hydrogen atom, [H] | 4.133
S-H: [S]C1CN1 + hydrogen atom, [H] | 3.629
C-S: sulfanyl radical, [SH] + [CH]1CN1 | 3.526

[SiH3]C1CN1

C-H: [SiH3]C1[CH]N1 + hydrogen atom, [H] | 4.538
C-H: [SiH3][C]1CN1 + hydrogen atom, [H] | 4.257
N-H: [SiH3]C1C[N]1 + hydrogen atom, [H] | 3.999
Si-H: [SiH2]C1CN1 + hydrogen atom, [H] | 3.966
C-Si: [SiH3] + [CH]1CN1 | 3.903

c1cc(C2CN2)ccn1

C-H: [c]1cnccc1C1CN1 + hydrogen atom, [H] | 4.914
C-C: [c]1ccncc1 + [CH]1CN1 | 4.779
C-H: [c]1cc(C2CN2)ccn1 + hydrogen atom, [H] | 4.657
C-H: [CH]1NC1c1ccncc1 + hydrogen atom, [H] | 4.572
C-H: c1cc([C]2CN2)ccn1 + hydrogen atom, [H] | 4.213
N-H: c1cc(C2C[N]2)ccn1 + hydrogen atom, [H] | 4.128

C#CCC1CN1CCO

C-H: [C]#CCC1CN1CCO + hydrogen atom, [H] | 5.793
C-C: [C]#C + [CH2]C1CN1CCO | 5.365
O-H: C#CCC1CN1CC[O] + hydrogen atom, [H] | 4.661
C-H: C#CC[C]1CN1CCO + hydrogen atom, [H] | 4.605
C-H: C#CCC1[CH]N1CCO + hydrogen atom, [H] | 4.602
C-O: C#CCC1CN1C[CH2] + hydroxyl radical, [OH] | 4.218
C-H: C#CCC1CN1[CH]CO + hydrogen atom, [H] | 4.178
C-H: C#CCC1CN1C[CH]O + hydrogen atom, [H] | 4.148
C-H: C#C[CH]C1CN1CCO + hydrogen atom, [H] | 3.843
C-C: C#C[CH2] + OCCN1[CH]C1 | 3.734
C-C: C#CCC1CN1[CH2] + [CH2]O | 3.717
C-N: C#CCC1C[N]1 + [CH2]CO | 3.629